Computed positions (Å), relaxed molecules. Atoms in no particular order

atom x y z
H1 -0.64 -3.47 -1.13
H2 -3.51 4.28 1.43
H3 0.10 -1.04 -0.45
H4 0.85 -3.01 0.91
H5 1.99 -4.88 -1.82
C6 -0.30 1.50 -0.27
C7 -2.04 2.88 0.70
C8 1.54 0.56 1.19
H9 2.26 -3.19 -0.12
H10 -4.16 3.02 0.39
C11 -0.27 1.99 2.08
C12 1.91 -0.58 0.59
C13 -3.31 3.68 0.55
H14 2.74 -1.55 -1.95
H15 -1.90 2.38 -1.38
H16 2.20 0.94 1.96
H17 0.15 1.07 -1.15
C18 -1.45 2.26 -0.40
C19 -1.43 2.73 1.94
C20 1.22 -2.87 -0.11
O21 1.21 -0.47 -2.67
C22 0.94 -4.64 -1.85
H23 0.20 1.90 3.05
H24 -3.24 4.35 -0.31
H25 -1.86 3.22 2.81
H26 0.32 -5.20 -2.54
C27 1.14 -1.37 -0.43
C28 1.74 -1.11 -1.79
C29 0.42 -3.69 -1.07
H30 2.87 -1.01 0.88
C31 0.31 1.34 0.98

SMILES: C=CC[C@H](C=O)/C=C\c1ccc(C)cc1

---

atom x y z
C1 1.24 1.09 0.13
H2 0.89 -2.14 1.41
C3 0.70 -1.27 0.79
C4 2.89 -0.31 1.28
C5 -1.97 0.18 -1.00
H6 -1.86 1.44 0.59
H7 -2.58 -0.69 -1.28
H8 -0.66 -2.29 -0.43
H9 -2.22 -0.09 1.00
N10 4.02 -0.53 1.39
H11 0.29 1.82 -1.57
H12 1.84 1.98 0.27
H13 1.13 0.33 2.12
H14 -2.20 0.96 -1.72
C15 -0.48 -0.20 -1.14
H16 -0.34 -0.52 -2.18
N17 -2.39 0.63 0.31
C18 1.45 -0.02 1.14
C19 0.39 0.99 -0.88
C20 -0.14 -1.35 -0.24

SMILES: N#C[C@@H]1C=C[C@@H](CN)C=C1

---

atom x y z
H1 -0.24 -1.38 -0.65
C2 -0.18 -0.37 -0.28
H3 -0.78 0.06 1.96
N4 1.70 0.96 -1.10
N5 0.83 0.33 -0.72
S6 -1.33 0.39 0.78

SMILES: [N-]=[N+]=CS

---

atom x y z
H1 1.51 -1.60 -0.50
O2 -2.71 -1.02 -0.53
H3 -1.45 1.31 2.77
C4 1.47 0.63 2.22
C5 -1.60 -1.15 -0.97
C6 0.10 -0.33 -2.63
O7 1.38 -0.62 -2.30
H8 0.68 1.33 -0.42
H9 2.53 -0.15 -0.68
H10 1.67 1.65 1.86
O11 -1.00 -2.34 -1.15
H12 2.34 0.01 2.03
H13 -2.14 1.04 1.18
P14 -0.02 -0.10 1.43
C15 1.55 -0.58 -0.87
C16 -1.22 1.26 1.71
O17 -0.31 -0.34 -3.75
C18 -0.70 0.00 -1.36
H19 1.32 0.66 3.29
H20 -1.62 -3.01 -0.83
H21 -1.34 0.86 -1.55
C22 0.41 0.27 -0.33
H23 -0.83 2.23 1.38

SMILES: CP(C)[C@H]1COC(=O)[C@H]1C(=O)O

---

atom x y z
O1 -0.18 -3.65 -1.67
S2 -1.45 -3.06 -1.99
C3 0.59 0.14 1.55
N4 0.20 0.49 -1.39
C5 1.25 1.09 0.77
C6 -1.74 -3.33 -3.72
H7 0.75 -1.50 -1.50
C8 -1.31 -1.34 -1.83
H9 0.19 -0.76 1.10
H10 -1.51 1.33 -0.49
O11 0.14 0.89 5.55
O12 1.23 2.76 5.39
H13 -2.64 -2.80 -4.01
H14 -1.88 -4.40 -3.84
C15 1.75 2.24 1.36
C16 -0.09 -0.82 -1.57
H17 -0.45 2.46 -1.36
H18 -0.87 -2.99 -4.28
H19 2.26 2.98 0.76
H20 -1.48 1.35 -2.27
H21 2.15 0.05 -0.88
O22 -2.64 -3.48 -1.30
H23 -0.09 -0.37 3.54
C24 1.59 2.47 2.72
C25 -0.87 1.46 -1.37
H26 1.84 1.76 -1.18
H27 1.97 3.36 3.20
C28 0.93 1.51 3.47
H29 -2.23 -0.78 -1.86
N30 0.75 1.74 4.91
C31 1.43 0.85 -0.72
C32 0.42 0.35 2.91

SMILES: CN(/C=C/S(C)(=O)=O)Cc1ccc([N+](=O)[O-])cc1

---

atom x y z
N1 -0.16 -0.01 1.50
O2 1.89 -0.24 -0.16
H3 -0.78 0.13 -1.67
S4 -2.52 0.33 0.33
O5 1.40 -0.15 -2.28
H6 0.83 -0.13 1.45
H7 -0.66 0.04 2.37
N8 -0.22 0.05 -0.83
N9 1.12 -0.13 -1.10
C10 -0.89 0.11 0.39

SMILES: NC(=S)N[N+](=O)[O-]

---

atom x y z
H1 2.68 0.05 -0.37
O2 0.27 -0.34 -1.67
C3 -1.70 0.09 0.10
H4 -0.48 -3.10 -0.34
C5 0.46 -3.00 -0.88
H6 1.95 -0.07 1.21
H7 0.19 4.50 0.94
F8 -3.85 -0.42 2.96
H9 -0.04 4.36 -0.80
H10 -1.71 0.59 -0.85
C11 -2.78 -0.49 2.15
C12 0.66 4.20 0.01
C13 -2.82 0.16 0.94
H14 0.86 -0.16 -3.59
H15 1.90 0.70 -2.44
C16 -0.57 -1.27 1.73
H17 1.03 -3.92 -0.77
C18 -1.67 -1.21 2.57
C19 0.67 -0.69 -0.38
O20 1.27 -1.97 -0.35
C21 1.40 1.64 0.13
C22 1.77 0.23 0.18
H23 -1.68 -1.70 3.53
H24 -3.70 0.71 0.65
H25 0.24 -2.83 -1.93
H26 2.00 -1.07 -2.57
C27 1.07 2.80 0.07
C28 1.33 -0.21 -2.61
H29 1.53 4.85 -0.15
C30 -0.58 -0.63 0.49
H31 0.31 -1.83 2.03

SMILES: CC#CCC(OC)(OC)c1ccc(F)cc1

---

atom x y z
H1 -0.48 1.35 -1.52
C2 1.12 -1.65 -1.00
H3 0.83 -1.86 0.03
H4 -1.62 0.40 2.86
O5 -1.27 3.55 2.70
C6 -0.18 0.47 -0.96
H7 -1.72 2.22 0.35
H8 2.20 -3.42 -1.07
C9 0.62 -0.43 -1.58
H10 -1.75 3.15 4.88
H11 3.75 -3.25 -3.51
C12 -2.00 1.27 2.32
Si13 2.54 -2.41 -3.38
C14 -0.68 0.39 0.39
H15 0.91 -0.22 -2.60
H16 -3.09 1.18 2.32
O17 -1.96 2.31 4.44
C18 -1.46 1.34 0.93
H19 1.54 -2.88 -4.35
C20 1.91 -2.54 -1.64
H21 2.90 -1.02 -3.72
H22 -0.42 -0.47 0.99
C23 -1.69 2.51 3.13

SMILES: O=C(O)C/C=C/C=C\C=C/[SiH3]